**Bonds broken and formed, calculated (isolated molecules, 298.15 K, bond dissociation enthalpies in kJ/mol, ±2 kJ/mol)**

C=CCCC(CC#N)OC(C)=O + C -> CC(=O)OC(C)CC#N + C=CCC; broken C-C in C=CCCC(CC#N)OC(C)=O 386.4, C-H in C 438.0; formed C-C in CC(=O)OC(C)CC#N 385.6, C-H in C=CCC 425.1; ΔH 824.4 - 810.7 = 13.7 kJ/mol

CC(=O)CC(C)OC(C)=O + N -> CN + CC(=O)CC(C)OC=O; broken C-C in CC(=O)CC(C)OC(C)=O 392.4, N-H in N 448.6; formed C-N in CN 352.4, C-H in CC(=O)CC(C)OC=O 412.7; ΔH 841.0 - 765.1 = 75.9 kJ/mol

CC(=O)CCC(OC(C)=O)P(C)C + S -> CS + CC(=O)OC(CCC=O)P(C)C; broken C-C in CC(=O)CCC(OC(C)=O)P(C)C 360.9, S-H in S 380.5; formed C-S in CS 311.1, C-H in CC(=O)OC(CCC=O)P(C)C 374.8; ΔH 741.4 - 685.9 = 55.5 kJ/mol

CC(=O)NC(C[Si](C)(C)C)OC(C)=O + [H][H] -> C + CC(=O)OC(C[Si](C)(C)C)NC=O; broken C-C in CC(=O)NC(C[Si](C)(C)C)OC(C)=O 373.3, H-H in [H][H] 435.4; formed C-H in C 438.0, C-H in CC(=O)OC(C[Si](C)(C)C)NC=O 392.9; ΔH 808.7 - 830.9 = -22.2 kJ/mol